Bond dissociation enthalpy by substituent, computed (gas phase, 298.15 K, from a machine-learned potential, ±0.02 eV):

substituent: molecule | product | bond dissociation enthalpy (eV)
4-fluorophenyl: C=CNC(=O)Nc1ccc(F)cc1 | C=C[N]C(=O)Nc1ccc(F)cc1 + [H] | 3.817
methyl: C=CNC(=O)NC | C=C[N]C(=O)NC + [H] | 3.854
H: C=CNC(N)=O | C=C[N]C(N)=O + [H] | 3.911
amino: C=CNC(=O)NN | C=C[N]C(=O)NN + [H] | 3.928
dimethylphosphino: C=CNC(=O)NP(C)C | C=C[N]C(=O)NP(C)C + [H] | 3.969
bromo: C=CNC(=O)NBr | C=C[N]C(=O)NBr + [H] | 4.006

2-furyl: N=C(O)Cc1ccco1 | N=[C]O + [CH2]c1ccco1 | 3.474
4-cyanophenyl: N#Cc1ccc(CC(=N)O)cc1 | [CH2]c1ccc(C#N)cc1 + N=[C]O | 3.577
ethynyl: C#CCC(=N)O | C#C[CH2] + N=[C]O | 3.650
propynyl: CC#CCC(=N)O | [CH2]C#CC + N=[C]O | 3.656
mercapto: N=C(O)CS | N=[C]O + [CH2]S | 3.851
acetyl: CC(=O)CC(=N)O | [CH2]C(C)=O + N=[C]O | 3.874
acetamido: CC(=O)NCC(=N)O | [CH2]NC(C)=O + N=[C]O | 3.923
nitro: N=C(O)C[N+](=O)[O-] | N=[C]O + [CH2][N+](=O)[O-] | 3.947
chloro: N=C(O)CCl | N=[C]O + [CH2]Cl | 4.001
phenoxy: N=C(O)COc1ccccc1 | N=[C]O + [CH2]Oc1ccccc1 | 4.013
oxiranyl: N=C(O)CC1CO1 | N=[C]O + [CH2]C1CO1 | 4.031
acetoxy: CC(=O)OCC(=N)O | [CH2]OC(C)=O + N=[C]O | 4.053
dihydroxyboryl: N=C(O)CB(O)O | N=[C]O + [CH2]B(O)O | 4.098
trifluoromethyl: N=C(O)CC(F)(F)F | N=[C]O + [CH2]C(F)(F)F | 4.102
allyl: C=CCCC(=N)O | [CH2]CC=C + N=[C]O | 4.135
hydroxymethyl: N=C(O)CCO | N=[C]O + [CH2]CO | 4.166
H: CC(=N)O | [CH3] + N=[C]O | 4.178
methylsulfonyl: CS(=O)(=O)CC(=N)O | [CH2]S(C)(=O)=O + N=[C]O | 4.218

H: C#CCC(N)O | C#CCC([NH])O + [H] | 4.438
methyl: C#CCC(C)(N)O | C#CCC(C)([NH])O + [H] | 4.467
allyl: C#CCC(N)(O)CC=C | C#CCC([NH])(O)CC=C + [H] | 4.470
2-oxopropyl: C#CCC(N)(O)CC(C)=O | C#CCC([NH])(O)CC(C)=O + [H] | 4.473
ethyl: C#CCC(N)(O)CC | C#CCC([NH])(O)CC + [H] | 4.484
chloromethyl: C#CCC(N)(O)CCl | C#CCC([NH])(O)CCl + [H] | 4.515